Vibrations, computed (gas phase, harmonic)

C/C(=C/O)[Si](C)(C)C, C6H14OSi:

Vibrational wavenumbers, cm⁻¹: 37, 134, 138, 150, 162, 164, 185, 186, 206, 210, 225, 237, 315, 323, 430, 544, 582, 657, 677, 701, 704, 769, 774, 861, 865, 873, 875, 1003, 1060, 1132, 1169, 1282, 1284, 1291, 1294, 1376, 1418, 1456, 1461, 1463, 1467, 1470, 1480, 1490, 1507, 1700, 3020, 3026, 3028, 3028, 3085, 3094, 3107, 3107, 3110, 3110, 3123, 3124, 3129, 3880
Zero-point energy: 5.069 eV
Entropy at 298.15 K (vibrations below 60 cm^-1 counted as 60): 449.4 J/(mol K)
Rotational constants (GHz): 1.854, 1.411, 1.078

O=C(O)CSC(=O)COc1ccccc1, C10H10O4S:

Vibrational wavenumbers, cm⁻¹: 24, 34, 41, 44, 85, 103, 149, 209, 237, 261, 290, 358, 400, 418, 480, 499, 513, 518, 564, 591, 615, 628, 639, 654, 701, 764, 797, 799, 832, 890, 903, 913, 978, 998, 1009, 1016, 1046, 1097, 1111, 1141, 1152, 1171, 1200, 1206, 1254, 1280, 1294, 1336, 1361, 1375, 1383, 1432, 1475, 1493, 1533, 1640, 1651, 1742, 1830, 3055, 3083, 3117, 3143, 3186, 3194, 3204, 3210, 3215, 3771
Zero-point energy: 5.104 eV
Entropy at 298.15 K (vibrations below 60 cm^-1 counted as 60): 502.6 J/(mol K)
Rotational constants (GHz): 0.958, 0.343, 0.293

CS(=O)(=O)c1ccnc(C(F)(F)F)c1, C7H6F3NO2S:

Vibrational wavenumbers, cm⁻¹: 24, 28, 102, 110, 135, 203, 225, 247, 273, 314, 317, 351, 397, 439, 454, 486, 536, 552, 589, 648, 690, 725, 772, 782, 838, 878, 936, 976, 977, 1002, 1007, 1105, 1116, 1144, 1194, 1213, 1220, 1268, 1306, 1351, 1354, 1391, 1442, 1459, 1461, 1505, 1615, 1635, 3059, 3166, 3176, 3191, 3217, 3228
Zero-point energy: 3.585 eV
Entropy at 298.15 K (vibrations below 60 cm^-1 counted as 60): 466.7 J/(mol K)
Rotational constants (GHz): 1.291, 0.345, 0.306

CC(C)(C[N+](=O)[O-])[C@]1(Cl)NCN[C@]1(C#N)[Si](C)(C)C, C11H21ClN4O2Si:

Vibrational wavenumbers, cm⁻¹: 38, 43, 73, 96, 99, 105, 113, 133, 147, 158, 161, 172, 181, 184, 202, 214, 217, 235, 239, 250, 260, 272, 286, 293, 309, 327, 339, 342, 393, 437, 466, 484, 522, 560, 590, 621, 653, 664, 691, 698, 702, 707, 765, 775, 783, 804, 826, 861, 866, 875, 878, 923, 931, 952, 965, 981, 1007, 1020, 1040, 1070, 1118, 1146, 1153, 1196, 1212, 1247, 1257, 1271, 1290, 1293, 1302, 1314, 1366, 1394, 1411, 1416, 1433, 1453, 1460, 1463, 1465, 1467, 1472, 1475, 1482, 1488, 1492, 1505, 1512, 1529, 1548, 1609, 2275, 3029, 3033, 3035, 3042, 3052, 3057, 3086, 3100, 3111, 3112, 3115, 3129, 3130, 3138, 3142, 3144, 3155, 3188, 3189, 3517, 3553
Zero-point energy: 8.838 eV
Entropy at 298.15 K (vibrations below 60 cm^-1 counted as 60): 645.5 J/(mol K)
Rotational constants (GHz): 0.503, 0.257, 0.239

OCCc1ccnc(/C=N\O)c1, C8H10N2O2:

Vibrational wavenumbers, cm⁻¹: 35, 56, 94, 151, 179, 199, 263, 298, 310, 405, 412, 441, 504, 521, 569, 672, 733, 762, 831, 842, 858, 876, 885, 906, 922, 979, 993, 996, 1026, 1054, 1090, 1138, 1179, 1190, 1227, 1277, 1295, 1325, 1362, 1370, 1392, 1419, 1429, 1487, 1513, 1518, 1575, 1601, 1643, 1654, 3020, 3052, 3108, 3116, 3182, 3183, 3190, 3199, 3342, 3831
Zero-point energy: 4.816 eV
Entropy at 298.15 K (vibrations below 60 cm^-1 counted as 60): 433.5 J/(mol K)
Rotational constants (GHz): 2.036, 0.501, 0.436

C[C@H]1CCCC[C@@H]1Oc1cnncn1, C10H15N3O:

Vibrational wavenumbers, cm⁻¹: 45, 53, 78, 137, 177, 196, 220, 240, 310, 328, 366, 381, 390, 434, 461, 529, 561, 582, 637, 691, 798, 799, 840, 857, 886, 908, 919, 927, 951, 986, 990, 992, 1010, 1040, 1057, 1075, 1087, 1116, 1138, 1189, 1192, 1211, 1252, 1275, 1284, 1291, 1325, 1330, 1345, 1353, 1374, 1381, 1385, 1396, 1412, 1414, 1419, 1471, 1489, 1493, 1496, 1504, 1509, 1512, 1586, 1607, 3009, 3019, 3024, 3029, 3033, 3035, 3064, 3074, 3082, 3088, 3100, 3105, 3127, 3201, 3204
Zero-point energy: 6.750 eV
Entropy at 298.15 K (vibrations below 60 cm^-1 counted as 60): 459.7 J/(mol K)
Rotational constants (GHz): 1.595, 0.380, 0.338